Computed vibrations (gas phase, harmonic):

N#COCc1cnc[nH]1, C5H5N3O

Harmonic vibrations (cm^-1): 60, 99, 139, 204, 319, 398, 520, 574, 623, 650, 676, 762, 839, 854, 874, 932, 984, 1026, 1111, 1127, 1156, 1261, 1290, 1296, 1383, 1394, 1460, 1496, 1510, 1620, 2293, 3081, 3178, 3255, 3267, 3628
Zero-point energy: 64.8 kcal/mol
Entropy at 298.15 K (vibrations below 60 cm^-1 counted as 60): 367.3 J/(mol K)
Rotational constants (GHz): 3.742, 1.211, 0.973

CC(C)(C)S(C)(=O)=O, C5H12O2S

Harmonic vibrations (cm^-1): 53, 185, 223, 227, 228, 253, 264, 309, 315, 324, 347, 388, 455, 494, 513, 616, 776, 831, 960, 962, 967, 971, 978, 1048, 1048, 1161, 1244, 1259, 1268, 1348, 1358, 1402, 1404, 1431, 1462, 1465, 1485, 1497, 1499, 1510, 1510, 1530, 3040, 3041, 3045, 3067, 3111, 3114, 3125, 3137, 3139, 3141, 3168, 3186
Zero-point energy: 107.1 kcal/mol
Entropy at 298.15 K (vibrations below 60 cm^-1 counted as 60): 397.6 J/(mol K)
Rotational constants (GHz): 2.323, 1.561, 1.541

CNc1c(S(C)(=O)=O)ccc2nc(NOC)nnc12, C10H13N5O3S

Harmonic vibrations (cm^-1): 33, 42, 55, 78, 94, 123, 141, 153, 187, 206, 219, 237, 239, 249, 270, 285, 306, 359, 363, 378, 415, 441, 497, 505, 510, 522, 548, 565, 586, 620, 653, 686, 704, 733, 752, 786, 815, 850, 861, 922, 972, 977, 980, 996, 1010, 1057, 1125, 1137, 1149, 1154, 1169, 1171, 1183, 1212, 1226, 1265, 1313, 1322, 1350, 1355, 1378, 1408, 1454, 1460, 1463, 1464, 1483, 1489, 1494, 1503, 1512, 1516, 1526, 1574, 1584, 1636, 1657, 3041, 3055, 3055, 3124, 3131, 3155, 3156, 3159, 3173, 3205, 3225, 3520, 3577
Zero-point energy: 153.4 kcal/mol
Entropy at 298.15 K (vibrations below 60 cm^-1 counted as 60): 566.9 J/(mol K)
Rotational constants (GHz): 0.823, 0.182, 0.155

C[C@H](Cc1ccc([N+](=O)[O-])cc1)OC(=O)CS, C11H13NO4S

Harmonic vibrations (cm^-1): 22, 38, 40, 53, 64, 67, 98, 148, 190, 204, 214, 252, 271, 293, 301, 363, 371, 417, 420, 431, 481, 529, 576, 606, 641, 662, 716, 718, 763, 767, 803, 834, 856, 857, 872, 883, 910, 920, 986, 992, 1005, 1026, 1036, 1055, 1092, 1128, 1134, 1173, 1178, 1202, 1229, 1244, 1256, 1329, 1332, 1339, 1348, 1385, 1387, 1404, 1428, 1449, 1469, 1488, 1496, 1508, 1537, 1584, 1650, 1655, 1787, 2705, 3049, 3054, 3092, 3098, 3107, 3130, 3140, 3167, 3182, 3189, 3233, 3233
Zero-point energy: 144.9 kcal/mol
Entropy at 298.15 K (vibrations below 60 cm^-1 counted as 60): 555.0 J/(mol K)
Rotational constants (GHz): 0.679, 0.226, 0.182

N[C@H](/C=N/O)[C@H]1CC[C@H]([N+](=O)[O-])[C@H]2CC[C@H]21, C10H17N3O3

Harmonic vibrations (cm^-1): 22, 38, 47, 79, 136, 159, 168, 203, 209, 219, 230, 246, 268, 318, 329, 375, 400, 422, 446, 457, 526, 584, 616, 686, 711, 734, 759, 779, 836, 880, 904, 913, 924, 938, 949, 958, 966, 969, 990, 1012, 1025, 1050, 1058, 1090, 1116, 1143, 1165, 1190, 1197, 1213, 1236, 1245, 1259, 1265, 1274, 1279, 1284, 1305, 1313, 1328, 1344, 1368, 1378, 1388, 1396, 1412, 1415, 1421, 1437, 1492, 1501, 1506, 1515, 1606, 1673, 1703, 2988, 3021, 3044, 3049, 3050, 3067, 3071, 3089, 3090, 3098, 3106, 3113, 3120, 3135, 3506, 3580, 3844
Zero-point energy: 175.8 kcal/mol
Entropy at 298.15 K (vibrations below 60 cm^-1 counted as 60): 518.3 J/(mol K)
Rotational constants (GHz): 1.179, 0.272, 0.254

N[C@H](/C=N/O)[C@H]1CC[C@@H]([N+](=O)[O-])[C@H]2CC[C@H]12, C10H17N3O3

Harmonic vibrations (cm^-1): 34, 42, 54, 68, 134, 140, 170, 195, 210, 233, 251, 282, 292, 320, 324, 403, 405, 423, 440, 476, 525, 528, 564, 606, 631, 698, 787, 798, 821, 865, 867, 888, 912, 922, 953, 955, 965, 978, 1014, 1018, 1055, 1087, 1096, 1115, 1122, 1142, 1162, 1180, 1188, 1206, 1221, 1238, 1254, 1259, 1261, 1273, 1302, 1307, 1316, 1335, 1351, 1360, 1382, 1386, 1394, 1404, 1421, 1433, 1442, 1478, 1491, 1496, 1513, 1600, 1656, 1699, 2970, 3010, 3024, 3037, 3050, 3062, 3065, 3076, 3091, 3095, 3102, 3107, 3136, 3149, 3488, 3578, 3844
Zero-point energy: 175.4 kcal/mol
Entropy at 298.15 K (vibrations below 60 cm^-1 counted as 60): 519.8 J/(mol K)
Rotational constants (GHz): 0.919, 0.311, 0.260